Acidities (computed, isolated molecules, 298.15 K, machine-learned potential, ±1.8 kJ/mol)

C=NO

| ion formed | atom | deprotonation enthalpy (kJ/mol) |
| --- | --- | --- |
| C=N[O-] | O | 1523 |

CC(=O)C=NO

| ion formed | atom | deprotonation enthalpy (kJ/mol) |
| --- | --- | --- |
| [CH2-]C(=O)C=NO | C | 1514 |

CC(=O)CC=NO

| ion formed | atom | deprotonation enthalpy (kJ/mol) |
| --- | --- | --- |
| CC(=O)[CH-]C=NO | C | 1445 |
| CC(=O)CC=N[O-] | O | 1475 |
| [CH2-]C(=O)CC=NO | C | 1512 |

CC(C)(C)C=NO

| ion formed | atom | deprotonation enthalpy (kJ/mol) |
| --- | --- | --- |
| CC(C)(C)C=N[O-] | O | 1521 |

COC(=O)C=NO

| ion formed | atom | deprotonation enthalpy (kJ/mol) |
| --- | --- | --- |
| COC(=O)C=N[O-] | O | 1441 |